## Conformers, calculated (gas phase, atoms numbered as in the SMILES, hydrogens last, ±0.004 eV)

### CO[C@@](O)(COC(F)(F)F)[Si](C)(C)C

conformer	shape	relative energy (eV)
1	C1-O2-C3-O4 -63°; O2-C3-O4-H18 -66°; O2-C3-C5-O6 61°; C3-C5-O6-C7 178°; C5-O6-C7-F8 60°	0.000
2	C1-O2-C3-O4 61°; O2-C3-O4-H18 66°; O2-C3-C5-O6 -66°; C3-C5-O6-C7 -173°; C5-O6-C7-F8 60°; hydrogen bond O4-H···O6 2.21 Å	0.041
3	C1-O2-C3-O4 66°; O2-C3-O4-H18 53°; O2-C3-C5-O6 71°; C3-C5-O6-C7 179°; C5-O6-C7-F8 -178°	0.053
4	C1-O2-C3-O4 -61°; O2-C3-O4-H18 90°; O2-C3-C5-O6 -83°; C3-C5-O6-C7 -179°; C5-O6-C7-F8 -63°; hydrogen bond O4-H···O6 2.10 Å	0.067
5	C1-O2-C3-O4 -67°; O2-C3-O4-H18 74°; O2-C3-C5-O6 56°; C3-C5-O6-C7 179°; C5-O6-C7-F8 61°	0.124

### CO[C@@](O)(CP(C)C)C(=O)O

conformer	shape	relative energy (eV)
1	C1-O2-C3-O4 58°; O2-C3-O4-H15 -113°; O2-C3-C5-P6 47°; C3-C5-P6-C7 165°; O2-C3-C9-O10 118°; hydrogen bond O4-H···O10 1.96 Å	0.000
2	C1-O2-C3-O4 57°; O2-C3-O4-H15 -106°; O2-C3-C5-P6 176°; C3-C5-P6-C7 93°; O2-C3-C9-O10 110°; hydrogen bond O4-H···O10 2.03 Å	0.072
3	C1-O2-C3-O4 48°; O2-C3-O4-H15 -128°; O2-C3-C5-P6 -69°; C3-C5-P6-C7 171°; O2-C3-C9-O10 142°; hydrogen bond O4-H···O10 2.06 Å; hydrogen bond O11-H···O2 2.13 Å	0.164
4	C1-O2-C3-O4 58°; O2-C3-O4-H15 -128°; O2-C3-C5-P6 -180°; C3-C5-P6-C7 -88°; O2-C3-C9-O10 130°; hydrogen bond O4-H···O10 2.06 Å	0.167
5	C1-O2-C3-O4 -62°; O2-C3-O4-H15 -80°; O2-C3-C5-P6 -87°; C3-C5-P6-C7 -87°; O2-C3-C9-O10 102°; hydrogen bond O4-H···O10 2.13 Å	0.203

### CO[C@@](O)(CP(C)C)C(F)(F)F

conformer	shape	relative energy (eV)
1	C1-O2-C3-O4 51°; O2-C3-O4-H16 75°; O2-C3-C5-P6 -65°; C3-C5-P6-C7 95°; O2-C3-C9-F10 69°	0.000
2	C1-O2-C3-O4 -69°; O2-C3-O4-H16 -55°; O2-C3-C5-P6 48°; C3-C5-P6-C7 97°; O2-C3-C9-F10 -174°	0.117
3	C1-O2-C3-O4 -54°; O2-C3-O4-H16 -60°; O2-C3-C5-P6 62°; C3-C5-P6-C7 -180°; O2-C3-C9-F10 -170°	0.153
4	C1-O2-C3-O4 -67°; O2-C3-O4-H16 -53°; O2-C3-C5-P6 173°; C3-C5-P6-C7 76°; O2-C3-C9-F10 54°	0.171

### CO[C@@](O)(CP(C)C)C(F)F

conformer	shape	relative energy (eV)
1	C1-O2-C3-O4 58°; O2-C3-O4-H15 75°; O2-C3-C5-P6 -65°; C3-C5-P6-C7 93°; O2-C3-C9-F10 -169°	0.000
2	C1-O2-C3-O4 -66°; O2-C3-O4-H15 -62°; O2-C3-C5-P6 50°; C3-C5-P6-C7 -169°; O2-C3-C9-F10 -172°	0.089
3	C1-O2-C3-O4 -66°; O2-C3-O4-H15 -57°; O2-C3-C5-P6 169°; C3-C5-P6-C7 -99°; O2-C3-C9-F10 59°	0.162

### CO[C@@](O)(CP(C)C)C1CC1

conformer	shape	relative energy (eV)
1	C1-O2-C3-O4 61°; O2-C3-O4-H15 70°; O2-C3-C5-P6 -62°; C3-C5-P6-C7 -165°; O2-C3-C9-C10 166°	0.000
2	C1-O2-C3-O4 63°; O2-C3-O4-H15 65°; O2-C3-C5-P6 -57°; C3-C5-P6-C7 94°; O2-C3-C9-C10 -62°	0.097
3	C1-O2-C3-O4 -61°; O2-C3-O4-H15 -69°; O2-C3-C5-P6 180°; C3-C5-P6-C7 90°; O2-C3-C9-C10 36°	0.098
4	C1-O2-C3-O4 -51°; O2-C3-O4-H15 -73°; O2-C3-C5-P6 65°; C3-C5-P6-C7 -82°; O2-C3-C9-C10 44°	0.130
5	C1-O2-C3-O4 34°; O2-C3-O4-H15 72°; O2-C3-C5-P6 -64°; C3-C5-P6-C7 95°; O2-C3-C9-C10 17°	0.149

### CO[C@@](O)(CP(C)C)Oc1ccccc1

conformer	shape	relative energy (eV)
1	C1-O2-C3-O4 58°; O2-C3-O4-H19 76°; O2-C3-C5-P6 -65°; C3-C5-P6-C7 92°; O2-C3-O9-C10 -174°	0.000
2	C1-O2-C3-O4 -179°; O2-C3-O4-H19 -42°; O2-C3-C5-P6 -45°; C3-C5-P6-C7 -178°; O2-C3-O9-C10 75°	0.064
3	C1-O2-C3-O4 178°; O2-C3-O4-H19 -44°; O2-C3-C5-P6 -41°; C3-C5-P6-C7 -174°; O2-C3-O9-C10 74°	0.064
4	C1-O2-C3-O4 57°; O2-C3-O4-H19 -117°; O2-C3-C5-P6 -57°; C3-C5-P6-C7 91°; O2-C3-O9-C10 -67°	0.079
5	C1-O2-C3-O4 -65°; O2-C3-O4-H19 -53°; O2-C3-C5-P6 49°; C3-C5-P6-C7 -180°; O2-C3-O9-C10 63°	0.084